**Bond dissociation enthalpies of 3-acetylpyridine (CC(=O)c1cccnc1), computed (gas phase, 298.15 K, from a machine-learned potential, ±2 kJ/mol)**

bond: radicals formed; bond dissociation enthalpy (kJ/mol)
- C-C: methyl radical ([CH3]) + O=[C]c1cccnc1; 358.5
- C-C: acetyl radical (C[C]=O) + [c]1cccnc1; 409.4
- C-H: [CH2]C(=O)c1cccnc1 + hydrogen atom ([H]); 404.3
- C-H: CC(=O)c1[c]ccnc1 + hydrogen atom ([H]); 467.9
- C-H: CC(=O)c1c[c]cnc1 + hydrogen atom ([H]); 474.0
- C-H: CC(=O)c1cc[c]nc1 + hydrogen atom ([H]); 450.1
- C-H: CC(=O)c1[c]nccc1 + hydrogen atom ([H]); 444.3